**Bonds broken and formed, calculated (gas phase, 298.15 K, bond dissociation enthalpies in kJ/mol, ±1.9 kJ/mol)**

Nc1ccnc(Br)c1 + CCl → C + Nc1cc(Br)ncc1Cl; broken H-C in Nc1ccnc(Br)c1 479.6, C-Cl in CCl 349.7; formed H-C in C 438.0, C-Cl in Nc1cc(Br)ncc1Cl 412.7; ΔH 829.3 - 850.7 = -21.4 kJ/mol

C=C(C)CC + C → C=C(C)C(C)C + [H][H]; broken C-H in C=C(C)CC 361.8, C-H in C 438.0; formed C-C in C=C(C)C(C)C 314.1, H-H in [H][H] 435.4; ΔH 799.8 - 749.5 = 50.3 kJ/mol